Electron affinities of radicals (calculated, gas phase, 298.15 K, ±0.02 eV)

radical: anion, electron affinity (eV)
CO[CH]C(=O)NCOC: CO[CH-]C(=O)NCOC, 1.317
COCNC(=O)[CH]N(C)C: COCNC(=O)[CH-]N(C)C, 1.412
COCNC(=O)[CH]C1CC1: COCNC(=O)[CH-]C1CC1, 1.480
COCNC(=O)[CH]NC(C)=O: COCNC(=O)[CH-]NC(C)=O, 1.690
COCNC(=O)[CH]CO: COCNC(=O)[CH-]CO, 2.001
[CH2]C(=O)NCC(=O)NCOC: [CH2-]C(=O)NCC(=O)NCOC, 2.203
COCNC(=O)[CH]N[N+](=O)[O-]: COCNC(=O)[CH-]N[N+](=O)[O-], 2.244
[CH2]C(=O)CC(=O)NCOC: [CH2-]C(=O)CC(=O)NCOC, 2.609
[CH2]S(=O)(=O)CC(=O)NCOC: [CH2-]S(=O)(=O)CC(=O)NCOC, 2.829
COCNC(=O)[CH]C(=O)OC: COCNC(=O)[CH-]C(=O)OC, 2.853
COC[N]C(=O)CC1CC1: COC[N-]C(=O)CC1CC1, 2.875
COCNC(=O)[CH]C(C)=O: COCNC(=O)[CH-]C(C)=O, 2.954
COOCC(=O)[N]CC(C)C: COOCC(=O)[N-]CC(C)C, 2.959
COC[N]C(=O)CN(C)C: COC[N-]C(=O)CN(C)C, 2.968
COC[N]C(=O)COOC: COC[N-]C(=O)COOC, 2.986
COC[N]C(=O)COC: COC[N-]C(=O)COC, 3.021
COC[N]C(=O)CC(=O)OC: COC[N-]C(=O)CC(=O)OC, 3.149
COCNC(=O)[CH]S(C)(=O)=O: COCNC(=O)[CH-]S(C)(=O)=O, 3.183
COC[N]C(=O)CC(C)=O: COC[N-]C(=O)CC(C)=O, 3.260
COC[N]C(=O)CCO: COC[N-]C(=O)CCO, 3.278
COCNC(=O)C[N]C(C)=O: COCNC(=O)C[N-]C(C)=O, 3.364
COC[N]C(=O)CNC(C)=O: COC[N-]C(=O)CNC(C)=O, 3.397
COOCC(=O)[N]CC(F)(F)F: COOCC(=O)[N-]CC(F)(F)F, 3.474
COC[N]C(=O)CS(C)(=O)=O: COC[N-]C(=O)CS(C)(=O)=O, 3.628
COC[N]C(=O)CN[N+](=O)[O-]: COC[N-]C(=O)CN[N+](=O)[O-], 3.743